Bond strengths of C=Cc1ccc2cc(C(C)=O)oc2c1, computed (gas phase, 298.15 K, ±2 kJ/mol)

bond: radicals formed, bond dissociation enthalpy (kJ/mol)
C-H: C=Cc1ccc2[c]c(C(C)=O)oc2c1 + [H], 507.3
C-C: [CH]=C + CC(=O)c1cc2cc[c]cc2o1, 486.9
C-H: C=Cc1[c]c2oc(C(C)=O)cc2cc1 + [H], 481.0
C-H: C=Cc1c[c]c2cc(C(C)=O)oc2c1 + [H], 475.4
C-H: C=Cc1[c]cc2cc(C(C)=O)oc2c1 + [H], 471.5
C-H: [CH]=Cc1ccc2cc(C(C)=O)oc2c1 + [H], 464.0
C-C: C=Cc1ccc2c[c]oc2c1 + C[C]=O, 443.3
C-H: C=[C]c1ccc2cc(C(C)=O)oc2c1 + [H], 426.5
C-H: [CH2]C(=O)c1cc2ccc(C=C)cc2o1 + [H], 401.3
C-C: C=Cc1ccc2cc([C]=O)oc2c1 + [CH3], 364.6